Electron affinities of radicals, calculated (isolated molecules, 298.15 K, ±0.02 eV)

radical,anion,electron affinity (eV)
COCC(C)OC(=O)[CH]C(F)F,COCC(C)OC(=O)[CH-]C(F)F,2.638
[O]C(=O)c1ccc(Cc2ccccc2)s1,O=C([O-])c1ccc(Cc2ccccc2)s1,3.752